Enthalpies of isomers (computed, isolated molecules, 298.15 K)

**C9H9N3O5S (±0.3 kcal/mol)**

isomer: enthalpy above the lowest of these (kcal/mol)
NC(=O)C(=O)c1ccccc1S(=O)(=O)N/C=N\O: 0.0
NC(=O)C(=O)c1ccccc1S(=O)(=O)N/C=N/O: 2.9

**C6H10N8O4 (±0.3 kcal/mol)**

CN(CO/C=N\O)c1nnc([N+](=O)[O-])c(NN)n1: 0.9
CN(CO/C=N/O)c1nnc([N+](=O)[O-])c(NN)n1: 0.0

**C10H21BrN4S (±0.3 kcal/mol)**

CCS[C@@]12C[C@H](NN)C[C@@H]1[C@@H]([C@H](N)Br)CN2: 0.0
CCS[C@@]12C[C@@H](NN)C[C@@H]1[C@@H]([C@@H](N)Br)CN2: 0.0
CCS[C@@]12C[C@@H](NN)C[C@H]1[C@H]([C@@H](N)Br)CN2: 10.0
CCS[C@@]12C[C@H](NN)C[C@H]1[C@@H]([C@@H](N)Br)CN2: 12.3

**C9H11BrN6O5S (±0.3 kcal/mol)**

C=C[C@@](c1cnsn1)([C@@H](N)[N+](=O)[O-])[C@](Br)(NC(C)=O)[N+](=O)[O-]: 4.6
C=C[C@@](c1cnsn1)([C@H](N)[N+](=O)[O-])[C@](Br)(NC(C)=O)[N+](=O)[O-]: 0.6
C=C[C@@](c1cnsn1)([C@@H](N)[N+](=O)[O-])[C@@](Br)(NC(C)=O)[N+](=O)[O-]: 0.0
C=C[C@@](c1cnsn1)([C@H](N)[N+](=O)[O-])[C@@](Br)(NC(C)=O)[N+](=O)[O-]: 5.7

**C6H10N2O3S (±0.5 kcal/mol)**

CS(=O)(=O)CN(C=O)CCC#N: 10.1
CS(=O)(=O)CNC(=O)CCC#N: 0.0
C#CCNC(=O)NCS(C)(=O)=O: 34.4

**C14H17BN2O7 (±0.3 kcal/mol)**

O=C(NCC(=O)[C@@]1(C(=O)O)CCC[C@@H](B(O)O)O1)c1cccnc1: 3.2
O=C(NCC(=O)[C@@]1(C(=O)O)CCC[C@H](B(O)O)O1)c1cccnc1: 0.0

**C12H12N2 (±0.6 kcal/mol)**

NCc1cccc(-c2ccncc2)c1: 12.4
C=Cc1ccc2ccc(CN)nc2c1: 16.6
NCc1ccc(-c2ccncc2)cc1: 12.6
Nc1ccc2ccc(C3CC3)nc2c1: 17.2
Nc1ccc2ccc(C3CC3)cc2n1: 14.1
C=Cc1ccc2ccc(CN)cc2n1: 17.5
Nc1ccc(-c2ccc(N)cc2)cc1: 0.4
Nc1ccc(-c2cccc(N)c2)cc1: 0.0

**C8H10F3N (±0.2 kcal/mol)**

NC[C@H]1C=C[C@H](C(F)(F)F)C=C1: 0.6
NC[C@H]1C=C[C@@H](C(F)(F)F)C=C1: 0.0